Reaction enthalpies from bond strengths, calculated (gas phase, 298.15 K, bond dissociation enthalpies in kJ/mol, ±3 kJ/mol):

CSc1cccc(NC(=O)CC(F)(F)F)c1 + hydrogen peroxide (OO) → O=C(CC(F)(F)F)NO + CSc1cccc(O)c1: ΔH -84.8 kJ/mol
  broken: N-C in CSc1cccc(NC(=O)CC(F)(F)F)c1 468.6, O-O in hydrogen peroxide (OO) 209.5
  formed: N-O in O=C(CC(F)(F)F)NO 296.5, C-O in CSc1cccc(O)c1 466.4

CCC(=O)NC1CCCSC1 + methane (C) → 2-butanone (CCC(C)=O) + NC1CCCSC1: ΔH 67.4 kJ/mol
  broken: C-N in CCC(=O)NC1CCCSC1 403.6, C-H in methane (C) 438.0
  formed: C-C in 2-butanone (CCC(C)=O) 353.0, N-H in NC1CCCSC1 421.2